Calculated conformers (isolated molecules, atoms numbered as in the SMILES, hydrogens last, ±0.1 kcal/mol)

C#CCCC#CC(C)=O

conformer	shape	ΔE (kcal/mol)
1	C2-C3-C4-C5 -180°	0.00
2	C2-C3-C4-C5 180°	0.20
3	C2-C3-C4-C5 -63°	0.50
4	C2-C3-C4-C5 65°	0.66
5	C2-C3-C4-C5 65°	0.69

C#CCCC#CC(F)F

conformer	shape	ΔE (kcal/mol)
1	C2-C3-C4-C5 -180°	0.00
2	C2-C3-C4-C5 64°	0.49